# Proton affinities (computed, gas phase, 298.15 K, ±0.02 eV)

## CC(=O)CC#CCO

ion formed: atom, proton affinity (eV)
CC(=[OH+])CC#CCO: O, 8.810
CC(=O)CC#CC[OH2+]: O, 8.733

## CC(=O)CC#CS

CC(=[OH+])CC#CS: O, 8.675
CC(=O)CC#C[SH2+]: S, 7.690

## CC(=O)NC#CCCN

CC(=O)NC#CCC[NH3+]: N, 10.184

## CC(=O)NCC#CCO

CC(=[OH+])NCC#CCO: O, 9.360

## CC(C)(C)C#CCO

CC(C)(C)C#CC[OH2+]: O, 8.147